Tautomeric equilibria (calculated, gas phase, 298.15 K, machine-learned potential, ±0.014 eV)

| tautomer A | tautomer B | ΔH (A to B) (eV) | ΔG (A to B) (eV) | B at equilibrium (%) |
| --- | --- | --- | --- | --- |
| OC(O)=COCCl | O=C(O)COCCl | -1.089 | -1.065 | >99 |
| OC(O)=COCF | O=C(O)COCF | -1.068 | -1.045 | >99 |